Calculated electron affinities of radicals (gas phase, 298.15 K, ±0.5 kcal/mol)

{"radical": "COP(=O)(OC)C(C)C[S]", "anion": "COP(=O)(OC)C(C)C[S-]", "electron_affinity_kcal_per_mol": 53.4}